Enthalpies of homolysis (calculated, isolated molecules, 298.15 K, from a machine-learned potential, ±0.5 kcal/mol)

**O=C(Nc1ccccc1)Nc1cnn[nH]1**

bond,radicals formed,enthalpy of homolysis (kcal/mol)
C-N,O=[C]Nc1cnn[nH]1 + [NH]c1ccccc1,85.0
C-N,[NH]C(=O)Nc1cnn[nH]1 + phenyl radical ([c]1ccccc1),105.5
C-N,O=[C]Nc1ccccc1 + [NH]c1cnn[nH]1,79.5
C-N,[NH]C(=O)Nc1ccccc1 + [c]1cnn[nH]1,113.6
N-H,O=C([N]c1ccccc1)Nc1cnn[nH]1 + hydrogen atom ([H]),91.5
C-H,O=C(Nc1[c]cccc1)Nc1cnn[nH]1 + hydrogen atom ([H]),111.7
C-H,O=C(Nc1c[c]ccc1)Nc1cnn[nH]1 + hydrogen atom ([H]),113.1
C-H,O=C(Nc1cc[c]cc1)Nc1cnn[nH]1 + hydrogen atom ([H]),113.6
N-H,O=C([N]c1cnn[nH]1)Nc1ccccc1 + hydrogen atom ([H]),84.6
C-H,O=C(Nc1ccccc1)Nc1[c]nn[nH]1 + hydrogen atom ([H]),119.7
N-H,O=C(NC1=CN=N[N]1)Nc1ccccc1 + hydrogen atom ([H]),91.3

**CCc1ccccc1C(=O)O**

bond,radicals formed,enthalpy of homolysis (kcal/mol)
C-C,methyl radical ([CH3]) + [CH2]c1ccccc1C(=O)O,77.6
C-C,ethyl radical ([CH2]C) + O=C(O)c1[c]cccc1,101.4
C-C,CCc1[c]cccc1 + O=[C]O,104.8
C-O,CCc1ccccc1[C]=O + hydroxyl radical ([OH]),107.5
C-H,[CH2]Cc1ccccc1C(=O)O + hydrogen atom ([H]),101.9
C-H,C[CH]c1ccccc1C(=O)O + hydrogen atom ([H]),87.9
C-H,CCc1[c]cccc1C(=O)O + hydrogen atom ([H]),112.8
C-H,CCc1c[c]ccc1C(=O)O + hydrogen atom ([H]),112.6
C-H,CCc1cc[c]cc1C(=O)O + hydrogen atom ([H]),113.3
C-H,CCc1ccc[c]c1C(=O)O + hydrogen atom ([H]),113.1
O-H,CCc1ccccc1C([O])=O + hydrogen atom ([H]),108.2

**CC(=O)OCC#CCC(C)(C)C**

bond,radicals formed,enthalpy of homolysis (kcal/mol)
C-C,methyl radical ([CH3]) + CC(C)(C)CC#CCO[C]=O,94.3
C-O,acetyl radical (C[C]=O) + CC(C)(C)CC#CC[O],100.3
C-O,CC([O])=O + [CH2]C#CCC(C)(C)C,74.9
C-C,[CH2]OC(C)=O + [C]#CCC(C)(C)C,121.5
C-C,[C]#CCOC(C)=O + [CH2]C(C)(C)C,127.7
C-C,[CH2]C#CCOC(C)=O + tert-butyl radical (C[C](C)C),77.6
C-C,C[C](C)CC#CCOC(C)=O + methyl radical ([CH3]),89.3
C-H,[CH2]C(=O)OCC#CCC(C)(C)C + hydrogen atom ([H]),98.6
C-H,CC(=O)O[CH]C#CCC(C)(C)C + hydrogen atom ([H]),87.6
C-H,CC(=O)OCC#C[CH]C(C)(C)C + hydrogen atom ([H]),90.1
C-H,[CH2]C(C)(C)CC#CCOC(C)=O + hydrogen atom ([H]),102.7

**COCC(O)CP(=O)(O)O**

bond,radicals formed,enthalpy of homolysis (kcal/mol)
C-O,methyl radical ([CH3]) + [O]CC(O)CP(=O)(O)O,84.7
C-O,methoxy radical (C[O]) + [CH2]C(O)CP(=O)(O)O,88.9
C-C,[CH2]OC + O=P(O)(O)C[CH]O,84.7
C-O,COC[CH]CP(=O)(O)O + hydroxyl radical ([OH]),95.3
C-C,COC[CH]O + [CH2]P(=O)(O)O,90.7
C-P,[CH2]C(O)COC + O=[P](O)O,96.4
O-P,COCC(O)C[P](=O)O + hydroxyl radical ([OH]),123.1
C-H,[CH2]OCC(O)CP(=O)(O)O + hydrogen atom ([H]),97.3
C-H,CO[CH]C(O)CP(=O)(O)O + hydrogen atom ([H]),96.8
C-H,COC[C](O)CP(=O)(O)O + hydrogen atom ([H]),91.0
O-H,COCC([O])CP(=O)(O)O + hydrogen atom ([H]),111.2
C-H,COCC(O)[CH]P(=O)(O)O + hydrogen atom ([H]),100.1
O-H,COCC(O)CP([O])(=O)O + hydrogen atom ([H]),115.4

**FCC=NCCl**

bond,radicals formed,enthalpy of homolysis (kcal/mol)
C-F,fluorine atom ([F]) + [CH2]C=NCCl,96.0
C-C,[CH2]F + [CH]=NCCl,90.9
C-N,[N]=CCF + [CH2]Cl,73.2
C-Cl,[CH2]N=CCF + chlorine atom ([Cl]),70.7
C-H,F[CH]C=NCCl + hydrogen atom ([H]),84.1
C-H,FC[C]=NCCl + hydrogen atom ([H]),98.9
C-H,FCC=N[CH]Cl + hydrogen atom ([H]),84.5

**O=CCC=CC(=O)CC(F)(F)F**

bond,radicals formed,enthalpy of homolysis (kcal/mol)
C-C,formyl radical ([CH]=O) + [CH2]C=CC(=O)CC(F)(F)F,64.9
C-C,[CH2]C=O + [CH]=CC(=O)CC(F)(F)F,94.0
C-C,[CH]=CCC=O + O=[C]CC(F)(F)F,97.1
C-C,O=[C]C=CCC=O + [CH2]C(F)(F)F,83.3
C-C,[CH2]C(=O)C=CCC=O + F[C](F)F,92.1
C-F,O=CCC=CC(=O)C[C](F)F + fluorine atom ([F]),126.6
C-H,O=[C]CC=CC(=O)CC(F)(F)F + hydrogen atom ([H]),89.7
C-H,O=C[CH]C=CC(=O)CC(F)(F)F + hydrogen atom ([H]),80.3
C-H,O=CC[C]=CC(=O)CC(F)(F)F + hydrogen atom ([H]),108.9
C-H,O=CCC=[C]C(=O)CC(F)(F)F + hydrogen atom ([H]),108.7
C-H,O=CCC=CC(=O)[CH]C(F)(F)F + hydrogen atom ([H]),98.8